Calculated conformers (gas phase, atoms numbered as in the SMILES, hydrogens last, machine-learned potential, ±0.4 kJ/mol):

N=C(O)CC(F)(F)F:

conformer: shape, energy above the lowest (kJ/mol)
1: N1-C2-O3-H10 2°; N1-C2-C4-C5 -79°; C2-C4-C5-F6 62°, 0.0
2: N1-C2-O3-H10 173°; N1-C2-C4-C5 -126°; C2-C4-C5-F6 177°, 8.3
3: N1-C2-O3-H10 3°; N1-C2-C4-C5 -114°; C2-C4-C5-F6 172°, 11.6
4: N1-C2-O3-H10 173°; N1-C2-C4-C5 -124°; C2-C4-C5-F6 -65°, 23.0

N=C(O)Cc1ccco1:

1: N1-C2-O3-H11 0°; N1-C2-C4-C5 -7°; C2-C4-C5-C6 100°, 0.0
2: N1-C2-O3-H11 0°; N1-C2-C4-C5 78°; C2-C4-C5-C6 -5°, 8.9
3: N1-C2-O3-H11 2°; N1-C2-C4-C5 -123°; C2-C4-C5-C6 -119°, 19.7
4: N1-C2-O3-H11 -174°; N1-C2-C4-C5 133°; C2-C4-C5-C6 -108°, 23.1

N=C(S)CB(O)O:

1: N1-C2-S3-H9 180°; N1-C2-C4-B5 0°; C2-C4-B5-O6 0°; C4-B5-O6-H12 0°; C4-B5-O7-H13 180°; hydrogen bond O6-H···N1 1.86 Å, 0.0
2: N1-C2-S3-H9 1°; N1-C2-C4-B5 9°; C2-C4-B5-O6 -6°; C4-B5-O6-H12 1°; C4-B5-O7-H13 179°; hydrogen bond O6-H···N1 1.86 Å, 1.2
3: N1-C2-S3-H9 179°; N1-C2-C4-B5 1°; C2-C4-B5-O6 179°; C4-B5-O6-H12 0°; C4-B5-O7-H13 0°; hydrogen bond O7-H···N1 1.86 Å, 14.6
4: N1-C2-S3-H9 172°; N1-C2-C4-B5 -113°; C2-C4-B5-O6 -82°; C4-B5-O6-H12 178°; C4-B5-O7-H13 -179°, 36.8

N=C(S)CBr:

1: N1-C2-S3-H7 165°; N1-C2-C4-Br5 -122°, 0.0
2: N1-C2-S3-H7 -9°; N1-C2-C4-Br5 -123°, 4.4
3: N1-C2-S3-H7 171°; N1-C2-C4-Br5 -121°, 9.3

N=C(S)CO:

1: N1-C2-S3-H7 180°; N1-C2-C4-O5 0°; C2-C4-O5-H10 0°; hydrogen bond O5-H···N1 2.01 Å, 0.0
2: N1-C2-S3-H7 0°; N1-C2-C4-O5 0°; C2-C4-O5-H10 0°; hydrogen bond O5-H···N1 2.01 Å, 3.4
3: N1-C2-S3-H7 1°; N1-C2-C4-O5 1°; C2-C4-O5-H10 -179°; hydrogen bond N1-H···O5 2.16 Å, 12.0
4: N1-C2-S3-H7 -179°; N1-C2-C4-O5 5°; C2-C4-O5-H10 79°; hydrogen bond N1-H···O5 2.27 Å, 12.7

N=C(S)COc1ccccc1:

1: N1-C2-S3-H13 -173°; N1-C2-C4-O5 146°; C2-C4-O5-C6 -73°; C4-O5-C6-C7 -178°, 0.0
2: N1-C2-S3-H13 -4°; N1-C2-C4-O5 -10°; C2-C4-O5-C6 -82°; C4-O5-C6-C7 -170°, 4.0
3: N1-C2-S3-H13 170°; N1-C2-C4-O5 -143°; C2-C4-O5-C6 -178°; C4-O5-C6-C7 -2°, 5.3
4: N1-C2-S3-H13 1°; N1-C2-C4-O5 1°; C2-C4-O5-C6 -179°; C4-O5-C6-C7 -1°, 5.8
5: N1-C2-S3-H13 180°; N1-C2-C4-O5 5°; C2-C4-O5-C6 84°; C4-O5-C6-C7 168°, 7.1